Calculated isomers (gas phase, 298.15 K, ±0.8 kJ/mol):

C6H13NO2:

| isomer | relative enthalpy (kJ/mol) |
| --- | --- |
| CCC/C(COC)=N/O | 1.8 |
| CCC/C(COC)=N\O | 0.0 |

C6H13BN2O2:

| isomer | relative enthalpy (kJ/mol) |
| --- | --- |
| C=C[C@H](N/C=C/CN)B(O)O | 0.4 |
| C=C[C@H](N/C=C\CN)B(O)O | 0.0 |